## Computed effects of one substituent (isolated molecules, 298.15 K, machine-learned potential, ±0.02 eV)

### Addition of water to the C≡N bond with O

substituent: molecule; product; reaction enthalpy (eV)
chloro: N#CC(N)CCl; NC(=O)C(N)CCl; -0.977
dimethylamino: CN(C)CC(N)C#N; CN(C)CC(N)C(N)=O; -0.955
2-thienyl: N#CC(N)Cc1cccs1; NC(=O)C(N)Cc1cccs1; -0.940
4-chlorophenyl: N#CC(N)Cc1ccc(Cl)cc1; NC(=O)C(N)Cc1ccc(Cl)cc1; -0.921
dimethylphosphino: CP(C)CC(N)C#N; CP(C)CC(N)C(N)=O; -0.910
methoxymethyl: COCCC(N)C#N; COCCC(N)C(N)=O; -0.905
aminomethyl: N#CC(N)CCN; NCCC(N)C(N)=O; -0.881
methyl: CCC(N)C#N; CCC(N)C(N)=O; -0.846

### Bond dissociation enthalpy

substituent: molecule; product; bond dissociation enthalpy (eV)
methyl: COC(=O)COc1cccc(C)c1; COC(=O)COc1[c]ccc(C)c1 + [H]; 4.891
tert-butyl: COC(=O)COc1cccc(C(C)(C)C)c1; COC(=O)COc1[c]ccc(C(C)(C)C)c1 + [H]; 4.895
ethynyl: C#Cc1cccc(OCC(=O)OC)c1; C#Cc1cc[c]c(OCC(=O)OC)c1 + [H]; 4.895
ethyl: CCc1cccc(OCC(=O)OC)c1; CCc1cc[c]c(OCC(=O)OC)c1 + [H]; 4.903
bromo: COC(=O)COc1cccc(Br)c1; COC(=O)COc1[c]ccc(Br)c1 + [H]; 4.905
phenyl: COC(=O)COc1cccc(-c2ccccc2)c1; COC(=O)COc1[c]ccc(-c2ccccc2)c1 + [H]; 4.910
methylthio: COC(=O)COc1cccc(SC)c1; COC(=O)COc1[c]ccc(SC)c1 + [H]; 4.917
cyano: COC(=O)COc1cccc(C#N)c1; COC(=O)COc1[c]ccc(C#N)c1 + [H]; 4.918

substituent: molecule; product; bond dissociation enthalpy (eV)
H: CSSCCCl; CSS[CH]CCl + [H]; 4.029
acetyl: CC(=O)CSSCCCl; CC(=O)CSS[CH]CCl + [H]; 4.073
bromo: ClCCSSCBr; ClC[CH]SSCBr + [H]; 4.075
4-methoxyphenyl: COc1ccc(CSSCCCl)cc1; COc1ccc(CSS[CH]CCl)cc1 + [H]; 4.080
4-fluorophenyl: Fc1ccc(CSSCCCl)cc1; Fc1ccc(CSS[CH]CCl)cc1 + [H]; 4.083
2-oxopropyl: CC(=O)CCSSCCCl; CC(=O)CCSS[CH]CCl + [H]; 4.109